**Torsional energies (computed, gas phase, the rest relaxed at each angle, atoms numbered as in the SMILES, hydrogens last, ±0.1 kcal/mol)**

**FC(F)(F)OC[SiH3]**

F1-C2-O5-C6 angle (degrees)	torsional energy (kcal/mol)
0	3.0
30	1.6
60	0.0
90	1.5
120	3.0
150	1.6
180	0.0
210	1.6
240	3.0
270	1.5
300	0.0
330	1.6

**CC(=O)C[C@@H]1CCC(=O)N1**

C1-C2-C4-C5 angle (degrees)	torsional energy (kcal/mol)
0	5.2
30	4.1
60	3.4
90	2.6
120	2.3
150	0.9
180	0.0
210	0.7
240	1.9
270	3.1
300	4.2
330	4.7

**CN(C)C(=O)CBr**

C1-N2-C4-O5 angle (degrees)	torsional energy (kcal/mol)
0	0.0
30	1.8
60	8.2
90	12.4
120	5.5
150	0.9
180	0.0
210	0.9
240	5.5
270	12.4
300	8.2
330	1.8

**O/N=C/CBr**

N2-C3-C4-Br5 angle (degrees)	torsional energy (kcal/mol)
0	3.0
30	3.6
60	3.4
90	1.0
120	0.0
150	1.5
180	3.0
210	1.5
240	0.0
270	1.0
300	3.4
330	3.6

**C=C(C)/C=N/N**

C1-C2-C4-N5 angle (degrees)	torsional energy (kcal/mol)
0	3.9
30	4.1
60	5.7
90	7.4
120	5.8
150	1.8
180	0.0
210	1.8
240	5.8
270	7.4
300	5.7
330	4.1

**FC(F)(F)c1ccc([C@@H]2CCN=N2)cc1**

C7-C8-C9-C10 angle (degrees)	torsional energy (kcal/mol)
0	1.0
30	0.5
60	0.2
90	0.0
120	0.4
150	1.2
180	1.0
210	0.6
240	0.2
270	0.0
300	0.4
330	1.3